# Reaction enthalpies from bond strengths, computed (isolated molecules, 298.15 K, bond dissociation enthalpies in kJ/mol, machine-learned potential, ±2 kJ/mol)

C=C(C)CON=O + CCl → C + C=C(C)C(Cl)ON=O
Broken: H-C in C=C(C)CON=O 353, C-Cl in CCl 350
Formed: H-C in C 438, C-Cl in C=C(C)C(Cl)ON=O 291
ΔH = 703 - 729 = -26 kJ/mol